Calculated reaction enthalpies from bond strengths (gas phase, 298.15 K, bond dissociation enthalpies in kcal/mol, machine-learned potential, ±0.6 kcal/mol):

O=CN1CC1c1ccc(Cl)cc1 + hydrogen ([H][H]) -> formaldehyde (C=O) + Clc1ccc(C2CN2)cc1: ΔH 5.6 kcal/mol
  broken: C-N in O=CN1CC1c1ccc(Cl)cc1 84.7, H-H in hydrogen ([H][H]) 104.1
  formed: C-H in formaldehyde (C=O) 88.1, N-H in Clc1ccc(C2CN2)cc1 95.1

O=[N+]([O-])C1CN1c1ccncc1 + chlorine (ClCl) -> hydrogen chloride (Cl) + O=[N+]([O-])C1C(Cl)N1c1ccncc1: ΔH -26.0 kcal/mol
  broken: H-C in O=[N+]([O-])C1CN1c1ccncc1 105.8, Cl-Cl in chlorine (ClCl) 57.8
  formed: H-Cl in hydrogen chloride (Cl) 103.0, C-Cl in O=[N+]([O-])C1C(Cl)N1c1ccncc1 86.6